**Conformers of COC(=O)N1CCCC[C@@H]2C[C@H]3OCCC[C@@]231, computed (isolated molecules, atoms numbered as in the SMILES, hydrogens last, ±0.004 eV)**

conformer: shape | relative energy (eV)
1: C1-O2-C3-O4 3°; O2-C3-N5-C6 -174° | 0.000
2: C1-O2-C3-O4 1°; O2-C3-N5-C6 6° | 0.040
3: C1-O2-C3-O4 0°; O2-C3-N5-C6 25°; C11 on C12 axial; N5 on C17 axial; C10 on C17 axial | 0.125
4: C1-O2-C3-O4 6°; O2-C3-N5-C6 -165° | 0.167